# Conformers (computed, isolated molecules, atoms numbered as in the SMILES, hydrogens last, machine-learned potential, ±0.4 kJ/mol)

## COC(=O)C[C@H](C)C(C)C

conformer	shape	relative energy (kJ/mol)
1	C1-O2-C3-O4 -1°; O2-C3-C5-C6 165°; C3-C5-C6-C7 -71°; C5-C6-C8-C9 -172°	0.00
2	C1-O2-C3-O4 1°; O2-C3-C5-C6 -151°; C3-C5-C6-C7 -170°; C5-C6-C8-C9 65°	0.10
3	C1-O2-C3-O4 0°; O2-C3-C5-C6 -148°; C3-C5-C6-C7 -153°; C5-C6-C8-C9 -175°	1.46
4	C1-O2-C3-O4 -1°; O2-C3-C5-C6 -127°; C3-C5-C6-C7 -163°; C5-C6-C8-C9 58°	2.67
5	C1-O2-C3-O4 -1°; O2-C3-C5-C6 -95°; C3-C5-C6-C7 66°; C5-C6-C8-C9 -176°	2.75

## COC(=O)C[C@H](C)N=[N+]=[N-]

conformer	shape	relative energy (kJ/mol)
1	C1-O2-C3-O4 0°; O2-C3-C5-C6 -163°; C3-C5-C6-C7 -175°; C5-C6-N8-N9 -108°	0.00
2	C1-O2-C3-O4 -1°; O2-C3-C5-C6 170°; C3-C5-C6-C7 -70°; C5-C6-N8-N9 -176°	0.72
3	C1-O2-C3-O4 -1°; O2-C3-C5-C6 168°; C3-C5-C6-C7 -69°; C5-C6-N8-N9 68°	2.08
4	C1-O2-C3-O4 -1°; O2-C3-C5-C6 -110°; C3-C5-C6-C7 -178°; C5-C6-N8-N9 62°	3.18
5	C1-O2-C3-O4 2°; O2-C3-C5-C6 96°; C3-C5-C6-C7 60°; C5-C6-N8-N9 82°	5.63

19
COC(=O)C[C@H](C)N=[N+]=[N-] conformer 1, 0.00 kJ/mol
C 1.162 -1.348 2.880
O 1.316 -1.109 1.475
C 0.222 -0.625 0.872
O -0.813 -0.399 1.446
C 0.448 -0.428 -0.603
C -0.602 0.479 -1.223
C -0.432 0.568 -2.727
N -0.437 1.842 -0.661
N -1.316 2.186 0.133
N -2.067 2.619 0.864
H 0.376 -2.079 3.054
H 2.120 -1.725 3.217
H 0.908 -0.424 3.392
H 0.424 -1.412 -1.077
H 1.445 -0.018 -0.762
H -1.593 0.100 -0.972
H -0.522 -0.420 -3.177
H -1.189 1.219 -3.159
H 0.549 0.975 -2.970

19
COC(=O)C[C@H](C)N=[N+]=[N-] conformer 2, 0.72 kJ/mol
C 1.123 -0.412 3.304
O 0.089 -0.558 2.323
C 0.485 -0.337 1.061
O 1.609 -0.020 0.762
C -0.645 -0.565 0.096
C -0.312 -0.103 -1.310
C -0.232 1.408 -1.429
N -1.393 -0.656 -2.166
N -1.236 -0.437 -3.368
N -1.189 -0.291 -4.493
H 1.514 0.602 3.292
H 0.653 -0.631 4.255
H 1.933 -1.108 3.104
H -1.540 -0.064 0.465
H -0.866 -1.633 0.093
H 0.640 -0.547 -1.611
H 0.573 1.787 -0.804
H -0.030 1.706 -2.457
H -1.175 1.859 -1.118

19
COC(=O)C[C@H](C)N=[N+]=[N-] conformer 3, 2.08 kJ/mol
C -3.238 -0.382 -0.978
O -2.163 -0.529 -0.042
C -1.099 0.247 -0.291
O -1.025 0.997 -1.231
C -0.045 0.074 0.771
C 1.284 0.711 0.386
C 1.974 -0.016 -0.755
N 2.158 0.797 1.583
N 2.534 -0.297 2.011
N 2.941 -1.243 2.489
H -2.910 -0.664 -1.975
H -3.585 0.648 -0.995
H -4.019 -1.046 -0.629
H -0.426 0.535 1.684
H 0.073 -0.991 0.981
H 1.111 1.747 0.110
H 2.917 0.470 -0.998
H 1.339 -0.007 -1.638
H 2.179 -1.053 -0.483

19
COC(=O)C[C@H](C)N=[N+]=[N-] conformer 4, 3.18 kJ/mol
C -1.462 1.689 2.303
O -1.140 1.256 0.975
C 0.171 1.106 0.746
O 1.027 1.337 1.561
C 0.439 0.586 -0.641
C 0.954 -0.850 -0.575
C 1.280 -1.396 -1.952
N -0.012 -1.722 0.140
N -1.111 -1.810 -0.411
N -2.156 -1.961 -0.829
H -2.544 1.724 2.343
H -1.036 2.671 2.490
H -1.070 0.985 3.031
H 1.205 1.214 -1.096
H -0.465 0.638 -1.247
H 1.836 -0.873 0.061
H 0.393 -1.395 -2.587
H 1.651 -2.416 -1.879
H 2.041 -0.782 -2.432

## COC(=O)C[C@H](C)OC

conformer	shape	relative energy (kJ/mol)
1	C1-O2-C3-O4 0°; O2-C3-C5-C6 -148°; C3-C5-C6-C7 -173°; C5-C6-O8-C9 -152°	0.00
2	C1-O2-C3-O4 -1°; O2-C3-C5-C6 159°; C3-C5-C6-C7 -71°; C5-C6-O8-C9 -80°	2.99
3	C1-O2-C3-O4 2°; O2-C3-C5-C6 49°; C3-C5-C6-C7 178°; C5-C6-O8-C9 -158°	3.10
4	C1-O2-C3-O4 2°; O2-C3-C5-C6 100°; C3-C5-C6-C7 67°; C5-C6-O8-C9 -68°	3.79
5	C1-O2-C3-O4 0°; O2-C3-C5-C6 -71°; C3-C5-C6-C7 -64°; C5-C6-O8-C9 -76°	4.77